Bond lengths and angles, calculated (isolated molecules, atoms numbered as in the SMILES, hydrogens last):

C[C@@H]1C[C@@H](N)[C@]2(Cl)CNC[C@H]2[C@@]1(N)OC[C@@H](O)[Si](C)(C)C

bond	length (Å)
C1-C2	1.526
C2-C3	1.534
C3-C4	1.527
C4-N5	1.452
C4-C6	1.529
C6-Cl7	1.815
C6-C8	1.525
C8-N9	1.471
N9-C10	1.484
C10-C11	1.532
C11-C12	1.530
C12-N13	1.441
C12-O14	1.435
O14-C15	1.419
C15-C16	1.513
C16-O17	1.432
C16-Si18	1.895
Si18-C19	1.863
Si18-C20	1.870
Si18-C21	1.866
C12-C2	1.547
C11-C6	1.525

angle	value (degrees)
C1-C2-C3	111.7
C1-C2-C12	113.9
C3-C2-C12	110.7
C2-C3-C4	113.7
C3-C4-N5	109.8
C3-C4-C6	109.4
N5-C4-C6	116.5
C4-C6-Cl7	109.7
C4-C6-C8	118.4
C4-C6-C11	110.9
Cl7-C6-C8	106.3
Cl7-C6-C11	111.8
C8-C6-C11	99.4
C6-C8-N9	105.7

C#C[C@@H](O)CC(=O)C[N+](=O)[O-]

bond	length (Å)
C1#C2	1.205
C2-C3	1.471
C3-O4	1.410
C3-C5	1.529
C5-C6	1.504
C6=O7	1.208
C6-C8	1.529
C8-N9	1.485
N9=O10	1.222
N9-O11	1.221

angle	value (degrees)
C1-C2-C3	179.1
C2-C3-O4	112.7
C2-C3-C5	110.8
O4-C3-C5	111.9
C3-C5-C6	112.9
C5-C6-O7	123.9
C5-C6-C8	119.2
O7-C6-C8	116.9
C6-C8-N9	112.3
C8-N9-O10	116.8
C8-N9-O11	117.5
O10-N9-O11	125.7